## Electron affinities of radicals, calculated (isolated molecules, 298.15 K, ±0.5 kcal/mol)

radical: anion, electron affinity (kcal/mol)
- N#Cc1nc([NH])cs1: N#Cc1nc([NH-])cs1, 52.2
- [NH]C(=O)c1csc(C2CC2)n1: [NH-]C(=O)c1csc(C2CC2)n1, 69.0
- [NH]C(=O)c1cscn1: [NH-]C(=O)c1cscn1, 70.0
- [NH]C(=O)c1csc(Cc2ccccc2)n1: [NH-]C(=O)c1csc(Cc2ccccc2)n1, 70.6
- [NH]C(=O)c1csc(-c2ccccc2)n1: [NH-]C(=O)c1csc(-c2ccccc2)n1, 71.5
- [NH]C(=O)c1csc(Cl)n1: [NH-]C(=O)c1csc(Cl)n1, 74.7
- [NH]C(=O)c1csc(Br)n1: [NH-]C(=O)c1csc(Br)n1, 75.0
- [NH]C(=O)c1csc(C(N)=O)n1: [NH-]C(=O)c1csc(C(N)=O)n1, 76.5
- [NH]C(=O)c1csc(C=O)n1: [NH-]C(=O)c1csc(C=O)n1, 77.8
- [NH]C(=O)c1csc([N+](=O)[O-])n1: [NH-]C(=O)c1csc([N+](=O)[O-])n1, 81.7
- [NH]C(=O)c1nc(C(N)=O)cs1: [NH-]C(=O)c1nc(C(N)=O)cs1, 83.8